**Bonds broken and formed (computed, isolated molecules, 298.15 K, bond dissociation enthalpies in kJ/mol, from a machine-learned potential, ±2 kJ/mol)**

CCc1cccc(C(=O)CCN)c1 + F -> NCCF + CCc1cccc(C=O)c1: ΔH 72 kJ/mol
  broken: C-C in CCc1cccc(C(=O)CCN)c1 359, F-H in F 570
  formed: C-F in NCCF 477, C-H in CCc1cccc(C=O)c1 380

CCc1cccc(C(=O)CF)c1 + C -> CCF + CCc1cccc(C=O)c1: ΔH 11 kJ/mol
  broken: C-C in CCc1cccc(C(=O)CF)c1 341, C-H in C 438
  formed: C-C in CCF 388, C-H in CCc1cccc(C=O)c1 380

CCc1cccc(C(=O)CN)c1 + Cl -> NCC(=O)c1cccc(CCCl)c1 + [H][H]: ΔH 66 kJ/mol
  broken: C-H in CCc1cccc(C(=O)CN)c1 426, Cl-H in Cl 431
  formed: C-Cl in NCC(=O)c1cccc(CCCl)c1 356, H-H in [H][H] 435

CCc1cccc(C(=O)CNC(C)=O)c1 + O -> CC(=O)NCC(=O)c1cccc(C(C)O)c1 + [H][H]: ΔH 78 kJ/mol
  broken: C-H in CCc1cccc(C(=O)CNC(C)=O)c1 366, O-H in O 496
  formed: C-O in CC(=O)NCC(=O)c1cccc(C(C)O)c1 349, H-H in [H][H] 435

CCc1cccc(C(=O)COC(C)=O)c1 + F -> CC(=O)OCC(=O)F + CCc1ccccc1: ΔH 8 kJ/mol
  broken: C-C in CCc1cccc(C(=O)COC(C)=O)c1 413, F-H in F 570
  formed: C-F in CC(=O)OCC(=O)F 505, C-H in CCc1ccccc1 470